Relaxed molecules, calculated positions (Å). Atoms in no particular order

Positions:
C1 -1.045 0.707 -1.116
O2 1.958 -2.005 0.201
C3 -2.739 -0.559 -0.100
C4 1.749 -1.035 0.896
H5 -1.382 2.700 -1.806
H6 -2.122 -0.802 0.766
C7 0.034 -0.298 -0.809
H8 3.211 -1.599 2.346
H9 -0.505 1.657 -2.961
H10 1.161 0.979 0.530
H11 -0.376 -1.307 -0.802
H12 -0.039 0.013 1.342
C13 -0.638 1.917 -1.909
F14 0.588 2.397 -1.451
H15 3.069 0.155 2.081
C16 0.697 -0.009 0.534
N17 -2.276 0.631 -0.801
C18 2.519 -0.782 2.166
H19 -3.757 -0.391 0.238
H20 -2.741 -1.424 -0.767
H21 1.835 -0.679 3.008
H22 0.794 -0.268 -1.588

SMILES: C/N=C(/CF)CCC(C)=O

Positions:
C1 -0.201 1.466 -0.930
H2 0.692 2.885 0.447
H3 -0.338 -0.121 2.734
C4 -1.216 2.065 -3.053
C5 0.625 -3.239 2.488
C6 0.696 1.834 0.178
C7 1.767 -0.427 0.590
C8 1.527 1.029 0.851
O9 1.393 -2.622 1.548
H10 0.145 3.309 -1.975
H11 0.773 -4.298 2.592
C12 -0.911 0.262 -0.956
C13 -1.753 -0.049 -2.016
H14 2.838 -0.632 0.655
C15 1.063 -1.300 1.570
C16 -0.180 -2.345 3.106
C17 0.106 -1.074 2.505
H18 1.456 -0.692 -0.423
H19 -0.833 -0.428 -0.127
H20 2.110 1.467 1.653
C21 -0.382 2.365 -1.986
H22 -1.344 2.760 -3.871
H23 -2.305 -0.977 -2.029
H24 -0.886 -2.558 3.889
Cl25 -2.946 0.472 -4.381
C26 -1.893 0.853 -3.060

SMILES: Clc1ccc(/C=C\Cc2ccco2)cc1

Positions:
H1 -3.645 0.207 -0.596
C2 1.665 0.749 -1.039
O3 -2.821 -0.165 -0.278
C4 2.107 1.454 -2.153
H5 -0.192 0.397 -4.401
H6 0.780 -0.049 3.539
H7 -0.667 -1.574 -0.246
H8 -0.980 -0.844 -2.413
H9 2.974 2.095 -2.074
H10 -1.547 -1.476 2.191
H11 -0.029 0.987 1.257
O12 -2.382 1.984 0.722
H13 -3.230 2.263 0.375
C14 0.331 -0.940 3.089
C15 1.440 1.332 -3.368
H16 1.787 1.875 -4.235
C17 -0.691 0.138 1.050
H18 1.902 -2.034 0.189
C19 1.171 -1.533 0.814
C20 0.329 0.502 -3.460
C21 0.049 -0.823 0.103
C22 1.309 -1.569 2.141
B23 -2.033 0.691 0.445
C24 0.549 -0.086 -1.120
H25 2.192 0.842 -0.098
C26 -0.112 -0.200 -2.341
H27 -1.576 0.065 3.038
C28 -0.969 -0.569 2.387
H29 2.160 -2.087 2.567
H30 0.133 -1.628 3.914

SMILES: OB(O)[C@H]1CCC=C[C@@H]1c1ccccc1

Positions:
C1 -2.394 1.633 -0.426
H2 -3.133 2.357 -0.114
H3 -5.580 -1.311 -0.297
H4 -4.367 -1.631 -1.556
C5 2.272 0.441 -0.711
H6 1.529 1.470 -2.369
Si7 2.221 -2.248 1.429
C8 -4.520 -1.299 -0.526
H9 0.982 0.638 2.144
C10 3.233 -0.670 1.200
H11 1.500 2.462 -0.916
H12 1.113 -1.983 2.370
C13 1.708 1.232 1.586
H14 0.191 -0.998 -1.539
C15 -1.851 -0.643 -0.999
C16 -2.787 0.307 -0.599
H17 4.066 -0.871 0.528
H18 3.081 -3.307 1.996
C19 -1.077 2.000 -0.650
H20 1.656 -2.691 0.142
O21 2.850 -0.364 -1.433
N22 2.433 0.414 0.638
C23 -0.124 1.064 -1.054
C24 -0.531 -0.255 -1.223
H25 3.638 -0.333 2.155
H26 -3.994 -1.972 0.153
H27 2.410 1.676 2.294
C28 1.313 1.459 -1.302
O29 -4.097 0.038 -0.351
H30 1.174 2.028 1.083
H31 -0.787 3.034 -0.509
H32 -2.127 -1.676 -1.140

SMILES: COc1ccc(CC(=O)N(C)C[SiH3])cc1

Positions:
H1 0.678 3.465 0.514
O2 1.195 1.556 -1.115
N3 0.146 4.233 -1.335
C4 -0.098 3.313 -0.236
H5 0.679 -0.250 -2.002
H6 0.361 -3.394 3.719
H7 -2.951 0.422 -2.027
H8 -0.263 1.253 0.327
H9 0.983 3.948 -1.828
C10 -0.355 -3.217 1.683
H11 2.397 0.154 -1.881
H12 -2.272 0.175 -0.327
C13 -2.184 0.645 -1.298
H14 -1.055 3.561 0.225
H15 -0.614 4.203 -2.001
C16 -0.131 -3.992 2.955
H17 -0.208 -1.787 -0.438
H18 1.403 -2.208 2.018
C19 -1.172 1.465 -1.578
H20 -1.088 1.907 -2.565
H21 -1.089 -4.344 3.322
C22 1.447 0.175 -1.349
H23 0.497 -4.857 2.738
C24 1.526 -0.618 -0.086
H25 2.332 -0.386 0.604
C26 -0.102 1.829 -0.592
C27 0.622 -1.553 0.214
O28 -1.322 -3.380 0.967
N29 0.640 -2.321 1.374

SMILES: C=C[C@H](CN)OC/C=C/NC(C)=O

Positions:
H1 -0.584 2.985 -2.715
C2 1.076 -1.609 -1.683
C3 0.896 -0.398 -1.161
C4 -0.436 0.129 -0.696
C5 -1.008 1.178 -1.656
H6 0.824 1.937 -2.493
C7 -0.240 -1.467 1.813
C8 -0.080 2.319 -2.012
H9 -0.081 1.634 0.708
H10 -1.142 -0.705 -0.673
H11 -0.062 0.459 2.656
O12 0.259 3.027 -0.819
H13 -1.277 -3.135 3.761
N14 -0.372 0.673 0.645
H15 1.742 0.270 -1.037
C16 -0.205 -0.116 1.749
H17 -1.276 0.674 -2.586
H18 -1.923 1.582 -1.218
H19 1.067 -3.259 3.454
H20 2.049 -1.947 -2.009
H21 0.248 -2.300 -1.789
H22 -0.352 -2.033 0.896
Si23 -0.083 -2.328 3.422
H24 0.107 -1.313 4.482
H25 0.853 3.744 -1.044

SMILES: C=C[C@H](CCO)N/C=C/[SiH3]

Positions:
H1 -1.427 -3.294 -2.669
C2 1.603 1.336 0.785
H3 0.941 0.165 2.969
H4 -0.163 1.597 -1.968
C5 -1.214 -1.481 -1.621
H6 0.026 2.100 2.004
C7 0.822 1.067 -0.226
H8 -1.856 -3.373 -0.960
H9 1.611 2.810 2.333
C10 0.015 0.819 -1.235
C11 1.093 1.885 2.088
H12 2.666 1.131 0.716
O13 1.361 1.004 3.168
C14 -0.642 -0.434 -1.426
C15 -1.895 -2.749 -1.851
H16 -2.941 -2.585 -2.107

SMILES: CC#CC=C=CCO

Positions:
C1 -1.325 -0.545 1.161
C2 -0.649 -0.458 -0.158
N3 1.094 0.286 -1.580
C4 0.484 0.223 -0.318
N5 3.101 1.520 -1.804
F6 -0.667 0.114 2.122
H7 -1.127 -0.975 -0.977
H8 0.958 0.740 0.506
F9 -2.565 -0.039 1.110
N10 2.143 0.950 -1.622
F11 -1.447 -1.817 1.564

SMILES: [N-]=[N+]=N/C=C/C(F)(F)F